A relaxed molecule, computed positions (Å). Atoms in the order of the SMILES, hydrogens last

N/C=C/[C@H](O)[SiH3]

{"atoms": ["N", "C", "C", "C", "O", "Si", "H", "H", "H", "H", "H", "H", "H", "H", "H"],
 "positions": [[1.144, -2.23, -1.378], [1.053, -0.995, -0.75], [0.049, -0.585, 0.036], [0.061, 0.734, 0.733], [0.041, 0.593, 2.165], [-1.46, 1.763, 0.293], [0.275, -2.727, -1.469], [1.671, -2.234, -2.233], [1.918, -0.358, -0.894], [-0.813, -1.225, 0.195], [0.959, 1.284, 0.425], [0.677, -0.092, 2.388], [-1.389, 2.114, -1.141], [-1.514, 2.999, 1.096], [-2.674, 0.958, 0.535]]}

Angles: N1–C2–C3 126°, C2–C3–C4 123°, C3–C4–O5 112°, C3–C4–Si6 111°, O5–C4–Si6 106°